**Calculated enthalpies of isomers (isolated molecules, 298.15 K)**

C5H9ClO2 (±0.4 kcal/mol)

| isomer | enthalpy above the lowest of these (kcal/mol) |
| --- | --- |
| C=CCOCOCCl | 41.7 |
| O[C@H]1CCC[C@H](Cl)O1 | 6.3 |
| CO[C@H]1C[C@H](Cl)CO1 | 22.4 |
| COC(=O)C[C@H](C)Cl | 0.0 |
| CC(=O)[C@H](Cl)CCO | 12.1 |
| OC[C@H]1CO[C@@H](Cl)C1 | 17.5 |
| ClCCOC[C@H]1CO1 | 51.0 |
| CC(=O)CCOCCl | 18.0 |

C9H18O (±0.2 kcal/mol)

| isomer | enthalpy above the lowest of these (kcal/mol) |
| --- | --- |
| CC[C@H]1CO[C@H](C(C)C)C1 | 0.5 |
| CC[C@H]1CO[C@@H](C(C)C)C1 | 0.0 |

C7H13NO (±0.19 kcal/mol)

| isomer | enthalpy above the lowest of these (kcal/mol) |
| --- | --- |
| C=CO[C@H](C)/C=C/CN | 0.0 |
| C=CO[C@H](C)/C=C\CN | 1.6 |

C9H19NO (±0.5 kcal/mol)

| isomer | enthalpy above the lowest of these (kcal/mol) |
| --- | --- |
| CCCC(=O)N(C)CC(C)C | 13.4 |
| C[C@H](CCC(C)(C)C)C(N)=O | 0.0 |
| CC(=O)NC[C@H](C)C(C)(C)C | 5.6 |
| CN(C)[C@@H]1CC[C@@H](CO)CC1 | 32.6 |